Enthalpies of isomers (computed, isolated molecules, 298.15 K):

C8H11N3O2 (±0.2 kcal/mol):

isomer,enthalpy above the lowest of these (kcal/mol)
COc1cncc(/C=N\O)c1CN,2.9
COc1cncc(/C=N/O)c1CN,0.0

C10H7FN4O3 (±0.3 kcal/mol):

isomer,enthalpy above the lowest of these (kcal/mol)
CO/C(=N\c1nnno1)c1cc(C=O)ccc1F,5.4
CO/C(=N/c1nnno1)c1cc(C=O)ccc1F,0.0

C11H11FO3 (±0.7 kcal/mol):

isomer,enthalpy above the lowest of these (kcal/mol)
O=C(/C=C/[C@H](O)Oc1ccccc1)CF,39.2
O=C(O)CC/C(O)=C/c1ccc(F)cc1,3.7
CCC(=O)OC(=O)Cc1ccc(F)cc1,0.0

C10H15BrClNS2 (±0.2 kcal/mol):

isomer,enthalpy above the lowest of these (kcal/mol)
CN(C)[C@]1(SCBr)CC[C@H](C#CCl)SC1,3.0
CN(C)[C@]1(SCBr)CC[C@@H](C#CCl)SC1,0.0

C8H10ClN5O5S (±0.3 kcal/mol):

isomer,enthalpy above the lowest of these (kcal/mol)
C=C[C@H]1CO[C@@](Cl)(NS(=O)(=O)c2[nH]nnc2C(=O)O)N1,0.9
C=C[C@H]1CO[C@](Cl)(NS(=O)(=O)c2[nH]nnc2C(=O)O)N1,0.0

C10H15NO2 (±0.2 kcal/mol):

isomer,enthalpy above the lowest of these (kcal/mol)
CC(=O)C[C@H]1CCC=C[C@@H]1C(N)=O,0.8
CC(=O)C[C@H]1CCC=C[C@H]1C(N)=O,0.0

C13H18F3N3O (±0.9 kcal/mol):

isomer,enthalpy above the lowest of these (kcal/mol)
CC(=O)[C@]12CCN[C@H]1CCCN(C(F)(F)F)[C@@H](C#N)C2,23.5
CC[C@H]1N[C@@H](OC(F)(F)F)NC[C@@H]1Cc1ccccn1,9.6
C[C@]1(C(=O)Nc2ccc[nH]2)CCCCN(C(F)(F)F)C1,0.0

C14H11ClN2 (±0.7 kcal/mol):

isomer,enthalpy above the lowest of these (kcal/mol)
Clc1ccc(/N=C/C=C/c2ccncc2)cc1,35.8
N#C[C@H](Cc1ccncc1)c1ccc(Cl)cc1,20.9
Clc1nc2ccc(Cc3ccccc3)cc2[nH]1,5.4
Clc1ccc2nc(Cc3ccccc3)[nH]c2c1,0.0